**Reaction thermochemistry, computed (isolated molecules, 298.15 K, machine-learned potential, ±0.7 kcal/mol)**

reaction: type | ΔH (kcal/mol) | Gibbs energy of reaction (kcal/mol) | log10 K
C=CC=C(C(=O)OC)C(C)C + O (water) ⇌ COC(=O)C(=CC(C)O)C(C)C: addition of water to the C=C bond | -9.3 | 2.6 | -1.9
C=CC=C(C(=O)OC)C(C)C + O (water) ⇌ C=CC=C(C(=O)O)C(C)C + CO (methanol): hydrolysis of the C(=O)-O bond | 4.6 | 3.4 | -2.5
C=CC=C(C(=O)OC)C(C)C + O (water) ⇌ C=CC(O)C(C(=O)OC)C(C)C: addition of water to the C=C bond | -7.5 | 4.3 | -3.1
C=CC=C(C(=O)OC)C(C)C + C=CC=C (1,3-butadiene) ⇌ COC(=O)C(=CC1CC=CCC1)C(C)C: Diels-Alder reaction with 1,3-butadiene | -34.9 | -20.3 | 14.9
O=C(O)c1ccc2ccoc2c1 + O[N+](=O)[O-] (nitric acid) ⇌ O=C(O)c1ccc2ccoc2c1[N+](=O)[O-] + O (water): nitration of the aromatic ring with nitric acid | -18.7 | -17.3 | 12.7
O=C(O)c1ccc2ccoc2c1 + CO (methanol) ⇌ COC(=O)c1ccc2ccoc2c1 + O (water): esterification with methanol | -4.9 | -3.7 | 2.7
O=C(O)c1ccc2ccoc2c1 + CN (methylamine) ⇌ CNC(=O)c1ccc2ccoc2c1 + O (water): condensation of the acid with methylamine | -5.4 | -4.7 | 3.4
O=C(O)c1ccc2ccoc2c1 + C (methane) ⇌ Cc1ccc2ccoc2c1 + O=CO (formic acid): exchange of groups with methane | 10.6 | 7.9 | -5.8
CC(C)N1CCCO1 + ClCl (chlorine) ⇌ CC(C)N1CCC(Cl)O1 + Cl (hydrogen chloride): chlorination of a saturated carbon | -33.8 | -33.0 | 24.2
CC(C)N1CCCO1 + C (methane) ⇌ CC (ethane) + CCN1CCCO1: exchange of groups with methane | 5.1 | 4.0 | -2.9
CC(C)N1CCCO1 + ClCl (chlorine) ⇌ CC(C)N1OCCC1Cl + Cl (hydrogen chloride): chlorination of a saturated carbon | -33.2 | -32.5 | 23.8
CN(C)C(O)CC(F)(F)F ⇌ CN(C)C(=O)CC(F)(F)F + [H][H] (hydrogen): loss of hydrogen from the alcohol | 3.5 | -6.1 | 4.5
CN(C)C(O)CC(F)(F)F + C (methane) ⇌ CCC(F)(F)F + CN(C)CO: exchange of groups with methane | 4.0 | 1.4 | -1.0
CN(C)C(O)CC(F)(F)F + ClCl (chlorine) ⇌ CN(CCl)C(O)CC(F)(F)F + Cl (hydrogen chloride): chlorination of a saturated carbon | -35.3 | -34.7 | 25.4
CN(C)C(O)CC(F)(F)F + C (methane) ⇌ CC(F)(F)F + CC(O)N(C)C: exchange of groups with methane | 0.1 | -1.4 | 1.0
CS(=O)(=O)C1CC(CO)CCC1=O + NO (hydroxylamine) ⇌ CS(=O)(=O)C1CC(CO)CCC1=NO + O (water): oxime formation | -11.6 | -9.8 | 7.2
CS(=O)(=O)C1CC(CO)CCC1=O + ClCl (chlorine) ⇌ CS(=O)(=O)C1C(=O)CCC(CO)C1Cl + Cl (hydrogen chloride): chlorination of a saturated carbon | -28.4 | -27.6 | 20.3
CS(=O)(=O)C1CC(CO)CCC1=O + CN (methylamine) ⇌ CN=C1CCC(CO)CC1S(C)(=O)=O + O (water): imine formation with methylamine | -2.2 | -0.9 | 0.7
CS(=O)(=O)C1CC(CO)CCC1=O ⇌ CS(=O)(=O)C1CC(C=O)CCC1=O + [H][H] (hydrogen): loss of hydrogen from the alcohol | 17.9 | 9.1 | -6.7
CC#CC1CCC(C#N)CC1 + ClCl (chlorine) ⇌ CC#CC1CCC(Cl)(C#N)CC1 + Cl (hydrogen chloride): chlorination of a saturated carbon | -27.5 | -26.5 | 19.4
CC#CC1CCC(C#N)CC1 + C (methane) ⇌ C#CC (propyne) + CC1CCC(C#N)CC1: exchange of groups with methane | 5.3 | 5.3 | -3.9
CC#CC1CCC(C#N)CC1 + ClCl (chlorine) ⇌ CC#CC1CCC(C#N)CC1Cl + Cl (hydrogen chloride): chlorination of a saturated carbon | -31.1 | -30.2 | 22.1
CC#CC1CCC(C#N)CC1 + [H][H] (hydrogen) ⇌ CC=CC1CCC(C#N)CC1: hydrogenation of the C#C bond to C=C | -38.7 | -29.2 | 21.4
C=C(C)CC(CO)c1ccc(C(F)(F)F)cc1 ⇌ C=C(C)CC(C=O)c1ccc(C(F)(F)F)cc1 + [H][H] (hydrogen): loss of hydrogen from the alcohol | 18.1 | 9.1 | -6.7
C=C(C)CC(CO)c1ccc(C(F)(F)F)cc1 + ClCl (chlorine) ⇌ C=C(C)CC(c1ccc(C(F)(F)F)cc1)C(O)Cl + Cl (hydrogen chloride): chlorination of a saturated carbon | -33.6 | -32.3 | 23.7
C=C(C)CC(CO)c1ccc(C(F)(F)F)cc1 + [H][H] (hydrogen) ⇌ CC(C)CC(CO)c1ccc(C(F)(F)F)cc1: hydrogenation of the C=C bond | -27.2 | -18.5 | 13.5
C=C(C)CC(CO)c1ccc(C(F)(F)F)cc1 + ClCl (chlorine) ⇌ C=C(C)CC(CO)c1ccc(C(F)(F)F)cc1Cl + Cl (hydrogen chloride): chlorination of the aromatic ring | -28.5 | -27.4 | 20.1
C=NOC(=O)CS(C)(=O)=O + ClCl (chlorine) ⇌ C=NOC(=O)C(Cl)S(C)(=O)=O + Cl (hydrogen chloride): chlorination of a saturated carbon | -21.9 | -21.2 | 15.6
C=NOC(=O)CS(C)(=O)=O + ClCl (chlorine) ⇌ C=NOC(=O)CS(=O)(=O)CCl + Cl (hydrogen chloride): chlorination of a saturated carbon | -22.9 | -22.0 | 16.1
C=NOC(=O)CS(C)(=O)=O + [H][H] (hydrogen) ⇌ CNOC(=O)CS(C)(=O)=O: hydrogenation of the C=N bond | -22.4 | -13.5 | 9.9
C=NOC(=O)CS(C)(=O)=O + C (methane) ⇌ C=NOC=O + CCS(C)(=O)=O: exchange of groups with methane | 4.1 | 2.0 | -1.5
CC(C)(C)c1nccc(OC(F)(F)F)n1 + ClCl (chlorine) ⇌ CC(C)(CCl)c1nccc(OC(F)(F)F)n1 + Cl (hydrogen chloride): chlorination of a saturated carbon | -29.0 | -28.1 | 20.6
CC(C)(C)c1nccc(OC(F)(F)F)n1 + C (methane) ⇌ CC(C)C (isobutane) + Cc1nccc(OC(F)(F)F)n1: exchange of groups with methane | 4.3 | 1.4 | -1.1
CC(C)(C)c1nccc(OC(F)(F)F)n1 + ClCl (chlorine) ⇌ CC(C)(C)c1nc(Cl)cc(OC(F)(F)F)n1 + Cl (hydrogen chloride): chlorination of the aromatic ring | -30.5 | -29.9 | 21.9
CC(C)(C)c1nccc(OC(F)(F)F)n1 + ClCl (chlorine) ⇌ CC(C)(C)c1ncc(Cl)c(OC(F)(F)F)n1 + Cl (hydrogen chloride): chlorination of the aromatic ring | -25.6 | -25.1 | 18.4
CC(=O)CC(C)(C)F + ClCl (chlorine) ⇌ CC(C)(F)CC(=O)CCl + Cl (hydrogen chloride): chlorination of a saturated carbon | -24.6 | -23.8 | 17.4
CC(=O)CC(C)(C)F + [H][H] (hydrogen) ⇌ CC(O)CC(C)(C)F: hydrogenation of the C=O bond | -14.4 | -4.9 | 3.6
CC(=O)CC(C)(C)F + CO (methanol) ⇌ COC(C)(O)CC(C)(C)F: addition of methanol to the carbonyl group | -5.9 | 8.2 | -6.0
CC(=O)CC(C)(C)F + O (water) ⇌ CC(O)(O)CC(C)(C)F: hydration of the carbonyl group | -4.9 | 7.7 | -5.6
ON=C(CB(O)O)B(O)O + C (methane) ⇌ CB(O)O + CC(=NO)B(O)O: exchange of groups with methane | 2.3 | -1.3 | 0.9
ON=C(CB(O)O)B(O)O + C (methane) ⇌ CCB(O)O + ON=CB(O)O: exchange of groups with methane | 9.7 | 6.7 | -4.9
ON=C(CB(O)O)B(O)O + [H][H] (hydrogen) ⇌ ONC(CB(O)O)B(O)O: hydrogenation of the C=N bond | -8.5 | 0.1 | -0.0
ON=C(CB(O)O)B(O)O + ClCl (chlorine) ⇌ ON=C(B(O)O)C(Cl)B(O)O + Cl (hydrogen chloride): chlorination of a saturated carbon | -27.0 | -26.5 | 19.4
C#Cc1cc(C(C)C)ccn1 + O[N+](=O)[O-] (nitric acid) ⇌ C#Cc1cc(C(C)C)c([N+](=O)[O-])cn1 + O (water): nitration of the aromatic ring with nitric acid | -25.6 | -24.0 | 17.6
C#Cc1cc(C(C)C)ccn1 + O[N+](=O)[O-] (nitric acid) ⇌ C#Cc1cc(C(C)C)cc([N+](=O)[O-])n1 + O (water): nitration of the aromatic ring with nitric acid | -28.6 | -27.2 | 19.9
C#Cc1cc(C(C)C)ccn1 + ClCl (chlorine) ⇌ C#Cc1nccc(C(C)C)c1Cl + Cl (hydrogen chloride): chlorination of the aromatic ring | -27.6 | -26.7 | 19.5
C#Cc1cc(C(C)C)ccn1 + ClCl (chlorine) ⇌ C#Cc1cc(C(C)C)cc(Cl)n1 + Cl (hydrogen chloride): chlorination of the aromatic ring | -30.8 | -30.2 | 22.1